Reaction enthalpies from bond strengths (computed, isolated molecules, 298.15 K, bond dissociation enthalpies in kJ/mol, from a machine-learned potential, ±2 kJ/mol)

FC(F)c1c[nH]cn1 + ClCl (chlorine) -> FC(F)(Cl)c1c[nH]cn1 + Cl (hydrogen chloride): ΔH -121.4 kJ/mol
  broken: C-H in FC(F)c1c[nH]cn1 427.9, Cl-Cl in ClCl (chlorine) 242.0
  formed: C-Cl in FC(F)(Cl)c1c[nH]cn1 360.2, H-Cl in Cl (hydrogen chloride) 431.1